# Computed geometry and vibrations (isolated molecules, Å, at the energy minimum)

## S[C@H]1C[C@@H]1[C@H]1CO1, C5H8OS

15
S[C@H]1C[C@@H]1[C@H]1CO1
H -0.288 -0.110 2.061
H -1.403 0.599 -0.003
H 1.905 2.215 -1.385
S -2.032 -1.589 -0.920
C 1.078 1.615 -1.030
C -1.074 -0.429 0.029
C -0.377 -0.861 1.290
H -3.091 -1.645 -0.103
H 0.217 1.544 -1.684
H 2.332 0.379 0.272
C 0.412 -0.639 0.031
H 0.770 -1.528 -0.471
C 1.314 0.541 -0.068
O 0.762 1.787 0.357
H -0.524 -1.877 1.622

Frequencies (harmonic, cm-1): 94, 131, 193, 233, 279, 345, 458, 565, 717, 744, 852, 860, 896, 923, 996, 1008, 1028, 1070, 1099, 1114, 1123, 1144, 1167, 1181, 1228, 1283, 1287, 1403, 1452, 1492, 1531, 2694, 3113, 3130, 3147, 3167, 3183, 3210, 3245
Zero-point energy: 315.7 kJ/mol
Entropy at 298.15 K (vibrations below 60 cm^-1 counted as 60): 355.2 J/(mol K)
Rotational constants (GHz): 4.925, 1.274, 1.148

## S[C@H]1C[C@@H]1[C@@H]1CO1, C5H8OS

15
S[C@H]1C[C@@H]1[C@@H]1CO1
C 0.728 -0.837 -0.608
H -1.529 1.307 1.013
H -1.243 -1.161 0.329
H -0.872 1.188 -2.021
H 0.723 -1.829 -1.032
S 0.892 -2.183 1.905
C -1.105 1.704 -1.098
C 0.844 -0.725 0.888
H 1.227 -0.068 -1.179
H -1.814 2.519 -1.166
H 1.385 0.132 1.264
H 2.135 -2.570 1.594
C -0.461 -0.423 0.202
O 0.025 1.958 -0.256
C -0.934 0.988 0.164

Frequencies (harmonic, cm-1): 81, 144, 202, 222, 259, 352, 445, 578, 715, 757, 853, 854, 898, 923, 990, 1009, 1036, 1080, 1095, 1107, 1121, 1145, 1168, 1180, 1229, 1279, 1294, 1405, 1449, 1488, 1530, 2693, 3114, 3133, 3147, 3168, 3178, 3211, 3246
Zero-point energy: 315.7 kJ/mol
Entropy at 298.15 K (vibrations below 60 cm^-1 counted as 60): 355.7 J/(mol K)
Rotational constants (GHz): 7.113, 1.079, 1.053

## S[C@H]1C[C@@H]1Cc1ccccc1, C10H12S

23
S[C@H]1C[C@@H]1Cc1ccccc1
H -1.005 -1.218 -1.735
H -0.738 -3.735 1.103
C -1.263 1.299 -0.834
C -1.184 2.669 -0.611
C 0.051 3.268 -0.386
H -1.428 -1.373 0.785
H -2.227 0.838 -1.012
H 1.621 -1.757 0.857
C 1.118 1.119 -0.611
H 0.116 4.333 -0.215
H 2.167 2.948 -0.220
C 1.203 2.489 -0.388
H 0.431 -3.603 -0.293
H 0.378 -0.554 3.067
C -0.098 -3.104 0.506
C -0.218 -0.984 -1.014
S 0.421 -1.889 2.980
H 2.019 0.518 -0.616
H -2.083 3.268 -0.617
C 0.629 -1.989 1.217
H 0.716 -1.375 -1.423
C -0.513 -1.679 0.294
C -0.115 0.507 -0.835

Frequencies (harmonic, cm-1): 21, 43, 83, 160, 232, 245, 286, 336, 372, 386, 410, 505, 589, 629, 709, 714, 753, 812, 820, 858, 863, 886, 924, 964, 986, 999, 1005, 1019, 1029, 1050, 1068, 1091, 1111, 1116, 1137, 1173, 1198, 1220, 1233, 1243, 1294, 1332, 1334, 1362, 1422, 1488, 1489, 1494, 1533, 1633, 1654, 2689, 3033, 3079, 3143, 3161, 3164, 3167, 3169, 3186, 3195, 3207, 3236
Zero-point energy: 500.9 kJ/mol
Entropy at 298.15 K (vibrations below 60 cm^-1 counted as 60): 424.8 J/(mol K)
Rotational constants (GHz): 1.772, 0.518, 0.467

## S[C@H]1C[C@H]1S, C3H6S2

11
S[C@H]1C[C@H]1S
H 2.264 1.194 -0.090
C -0.658 0.026 -0.658
H -0.942 -0.384 -1.617
H 1.139 -1.256 -0.714
H -0.393 2.036 0.503
C 0.640 -0.514 -0.108
S -1.153 1.735 -0.558
S 1.724 0.469 0.898
H -1.028 -1.922 0.364
H -0.911 -0.473 1.470
C -0.681 -0.910 0.509

Frequencies (harmonic, cm-1): 123, 171, 259, 281, 369, 450, 635, 675, 833, 870, 904, 945, 993, 1073, 1077, 1125, 1139, 1213, 1315, 1351, 1484, 2686, 2689, 3141, 3170, 3180, 3236
Zero-point energy: 211.7 kJ/mol
Entropy at 298.15 K (vibrations below 60 cm^-1 counted as 60): 332.5 J/(mol K)
Rotational constants (GHz): 5.005, 2.218, 1.708

## [SiH3][C@H]1C[C@H]1C1CCC1, C7H14Si

22
[SiH3][C@H]1C[C@H]1C1CCC1
Si -2.631 -0.510 0.546
H -1.325 2.543 -1.326
C -1.785 0.416 -0.815
H 0.596 -2.176 0.539
H -2.499 -1.972 0.368
H -2.059 -0.144 1.858
H 2.444 0.755 -0.821
H 2.384 1.334 0.856
H 0.194 0.201 1.162
H -4.070 -0.175 0.561
C -1.177 1.787 -0.570
H 1.217 -1.651 -1.039
C -0.283 0.628 -0.876
C 0.627 0.066 0.169
C 2.494 -0.922 0.583
H 2.528 -1.037 1.665
H 0.132 0.605 -1.878
C 2.106 0.521 0.189
H -1.174 2.156 0.447
C 1.135 -1.388 0.017
H -2.253 0.306 -1.786
H 3.399 -1.343 0.152

Frequencies (harmonic, cm-1): 49, 83, 120, 153, 177, 250, 314, 379, 464, 586, 611, 677, 723, 757, 790, 855, 889, 912, 931, 938, 949, 956, 968, 969, 984, 1001, 1060, 1068, 1078, 1118, 1130, 1199, 1204, 1230, 1256, 1261, 1262, 1274, 1289, 1324, 1328, 1451, 1482, 1491, 1500, 1519, 2240, 2244, 2245, 3050, 3052, 3059, 3068, 3112, 3116, 3130, 3131, 3132, 3141, 3224
Zero-point energy: 496.2 kJ/mol
Entropy at 298.15 K (vibrations below 60 cm^-1 counted as 60): 397.0 J/(mol K)
Rotational constants (GHz): 3.040, 1.027, 0.853

## [SiH3][C@H]1C[C@@H]1Cc1ccccc1, C10H14Si

25
[SiH3][C@H]1C[C@@H]1Cc1ccccc1
H -1.693 -0.161 -2.757
C 2.258 2.652 -0.492
C 2.206 0.363 0.257
C 0.197 -0.606 1.426
H 2.685 -0.604 0.343
H -0.550 -0.228 2.127
Si -2.229 -1.261 -1.931
C -1.721 -2.233 0.766
H -2.086 -2.129 1.778
H -1.604 -2.531 -2.359
H -3.686 -1.350 -2.160
H 0.171 -1.937 -0.319
H -2.238 -0.134 0.337
H -0.656 1.956 1.091
H 0.896 -1.220 1.999
C 0.989 2.846 0.040
C 0.931 0.545 0.793
H 3.854 1.248 -0.791
C -1.838 -1.021 -0.143
C -0.496 -1.465 0.395
H 2.771 3.465 -0.986
H -1.867 -3.211 0.330
C 0.332 1.798 0.676
C 2.866 1.406 -0.382
H 0.511 3.813 -0.038

Frequencies (harmonic, cm-1): 22, 43, 77, 129, 142, 201, 250, 324, 344, 379, 410, 501, 584, 604, 629, 654, 711, 736, 756, 813, 826, 858, 887, 901, 924, 946, 963, 966, 983, 987, 993, 1004, 1019, 1050, 1067, 1080, 1092, 1121, 1135, 1173, 1198, 1221, 1234, 1242, 1289, 1330, 1335, 1362, 1427, 1488, 1488, 1501, 1533, 1633, 1654, 2237, 2243, 2249, 3032, 3078, 3132, 3136, 3140, 3167, 3169, 3185, 3194, 3206, 3221
Zero-point energy: 541.9 kJ/mol
Entropy at 298.15 K (vibrations below 60 cm^-1 counted as 60): 438.5 J/(mol K)
Rotational constants (GHz): 1.698, 0.523, 0.471